## Conformers, calculated (gas phase, atoms numbered as in the SMILES, hydrogens last, machine-learned potential, ±0.4 kJ/mol)

### NCc1ccnc(S)n1

conformer,shape,ΔE (kJ/mol)
1,H10-N1-C2-C3 165°; N1-C2-C3-C4 -15°; N6-C7-S8-H16 0°,0.0
2,H10-N1-C2-C3 76°; N1-C2-C3-C4 16°; N6-C7-S8-H16 179°,0.4
3,H10-N1-C2-C3 -56°; N1-C2-C3-C4 180°; N6-C7-S8-H16 0°,1.3
4,H10-N1-C2-C3 -58°; N1-C2-C3-C4 -180°; N6-C7-S8-H16 179°,2.3
5,H10-N1-C2-C3 174°; N1-C2-C3-C4 63°; N6-C7-S8-H16 -179°,12.7

### CP(C)OC(=O)c1nc(C(N)=O)c(B(O)O)o1

conformer,shape,ΔE (kJ/mol)
1,C1-P2-O4-C5 177°; P2-O4-C5-O6 -8°; O4-C5-C7-N8 -179°; N8-C9-C10-N11 0°; C9-C10-N11-H24 -180°; hydrogen bond O15-H···O12 1.72 Å,0.0
2,C1-P2-O4-C5 77°; P2-O4-C5-O6 -9°; O4-C5-C7-N8 -1°; N8-C9-C10-N11 0°; C9-C10-N11-H24 -179°; hydrogen bond O15-H···O12 1.72 Å,0.6
3,C1-P2-O4-C5 52°; P2-O4-C5-O6 0°; O4-C5-C7-N8 3°; N8-C9-C10-N11 0°; C9-C10-N11-H24 0°; hydrogen bond O15-H···O12 1.72 Å,7.9

### O=CCC(O)(O)C1CCC1

conformer,shape,ΔE (kJ/mol)
1,O1-C2-C3-C4 24°; C2-C3-C4-O5 65°; C3-C4-O5-H14 -166°; C3-C4-O6-H15 50°; C3-C4-C7-C8 -171°; hydrogen bond O6-H···O1 1.95 Å,0.0
2,O1-C2-C3-C4 27°; C2-C3-C4-O5 -54°; C3-C4-O5-H14 48°; C3-C4-O6-H15 -170°; C3-C4-C7-C8 58°; hydrogen bond O5-H···O1 1.92 Å,5.0
3,O1-C2-C3-C4 120°; C2-C3-C4-O5 -179°; C3-C4-O5-H14 -61°; C3-C4-O6-H15 -174°; C3-C4-C7-C8 -173°,6.8
4,O1-C2-C3-C4 -9°; C2-C3-C4-O5 171°; C3-C4-O5-H14 -162°; C3-C4-O6-H15 -62°; C3-C4-C7-C8 -170°; hydrogen bond O6-H···O1 2.09 Å,6.9
5,O1-C2-C3-C4 17°; C2-C3-C4-O5 -168°; C3-C4-O5-H14 177°; C3-C4-O6-H15 51°; C3-C4-C7-C8 -76°; hydrogen bond O6-H···O1 1.97 Å,9.2

### CC(C)c1ccc(-c2ccccc2)s1

conformer,shape,ΔE (kJ/mol)
1,C1-C2-C4-C5 109°; C6-C7-C8-C9 -28°,0.0
2,C1-C2-C4-C5 -54°; C6-C7-C8-C9 -155°,2.5

### c1ccc2cc(CON[C@@H]3NCN[C@@H]4CCO[C@@H]34)ccc2c1

conformer,shape,ΔE (kJ/mol)
1,C5-C6-C7-O8 -89°; C6-C7-O8-N9 69°; C7-O8-N9-C10 -115°; O8-N9-C10-N11 -68°; N9 on C10 equatorial; C15 on C14 equatorial; O17 on C18 equatorial,0.0
2,C5-C6-C7-O8 2°; C6-C7-O8-N9 174°; C7-O8-N9-C10 -127°; O8-N9-C10-N11 64°; N9 on C10 equatorial; C15 on C14 equatorial; O17 on C18 equatorial,0.2
3,C5-C6-C7-O8 120°; C6-C7-O8-N9 176°; C7-O8-N9-C10 -127°; O8-N9-C10-N11 64°; N9 on C10 equatorial; C15 on C14 equatorial; O17 on C18 equatorial,2.3
4,C5-C6-C7-O8 127°; C6-C7-O8-N9 175°; C7-O8-N9-C10 -125°; O8-N9-C10-N11 66°; N9 on C10 equatorial; C15 on C14 equatorial; O17 on C18 equatorial,2.5
5,C5-C6-C7-O8 52°; C6-C7-O8-N9 176°; C7-O8-N9-C10 -126°; O8-N9-C10-N11 62°; N9 on C10 equatorial; C15 on C14 equatorial; O17 on C18 equatorial,4.4

### c1ccc2cc(CON[C@@H]3NCN[C@@H]4CCO[C@H]34)ccc2c1

conformer,shape,ΔE (kJ/mol)
1,C5-C6-C7-O8 -100°; C6-C7-O8-N9 75°; C7-O8-N9-C10 -134°; O8-N9-C10-N11 -155°; N9 on C10 equatorial; C15 on C14 equatorial; O17 on C18 axial,0.0
2,C5-C6-C7-O8 109°; C6-C7-O8-N9 -69°; C7-O8-N9-C10 -124°; O8-N9-C10-N11 -172°; N9 on C10 equatorial; C15 on C14 equatorial; O17 on C18 axial,7.2
3,C5-C6-C7-O8 -127°; C6-C7-O8-N9 68°; C7-O8-N9-C10 119°; O8-N9-C10-N11 -85°; N9 on C10 equatorial; C15 on C14 equatorial; O17 on C18 axial,13.4
4,C5-C6-C7-O8 130°; C6-C7-O8-N9 172°; C7-O8-N9-C10 -111°; O8-N9-C10-N11 -53°; N9 on C10 equatorial; C15 on C14 equatorial; O17 on C18 axial,15.1
5,C5-C6-C7-O8 95°; C6-C7-O8-N9 74°; C7-O8-N9-C10 125°; O8-N9-C10-N11 -82°; N9 on C10 equatorial; C15 on C14 equatorial; O17 on C18 axial,15.1